Bond strengths of CC(=O)CC(=O)[N+](=O)[O-], computed (isolated molecules, 298.15 K, some bonds left out, ±0.02 eV)

bond: radicals formed, bond dissociation enthalpy (eV)
C-C: methyl radical ([CH3]) + O=[C]CC(=O)[N+](=O)[O-], 3.790
C-C: acetyl radical (C[C]=O) + [CH2]C(=O)[N+](=O)[O-], 3.305
C-H: [CH2]C(=O)CC(=O)[N+](=O)[O-] + hydrogen atom ([H]), 4.198
C-H: CC(=O)[CH]C(=O)[N+](=O)[O-] + hydrogen atom ([H]), 4.047
C-N: CC(=O)C[C]=O + O=[N+][O-], 2.220